**Bonds broken and formed (computed, isolated molecules, 298.15 K, bond dissociation enthalpies in kJ/mol, ±3 kJ/mol)**

CC(C)c1cccc(S(=O)(=O)NCC#N)c1 + O -> CC(C)c1cccc(S(=O)(=O)NCO)c1 + C#N: ΔH 40 kJ/mol
  broken: C-C in CC(C)c1cccc(S(=O)(=O)NCC#N)c1 470, O-H in O 496
  formed: C-O in CC(C)c1cccc(S(=O)(=O)NCO)c1 398, C-H in C#N 528

CC(C)c1cccc(S(=O)(=O)NCC(N)=O)c1 + N -> CC(C)c1cccc(S(=O)(=O)NCN)c1 + NC=O: ΔH 56 kJ/mol
  broken: C-C in CC(C)c1cccc(S(=O)(=O)NCC(N)=O)c1 349, N-H in N 449
  formed: C-N in CC(C)c1cccc(S(=O)(=O)NCN)c1 349, C-H in NC=O 393